Computed geometry and vibrations of CC(=O)c1nc(C(=O)O)c[nH]1, C6H6N2O3 (isolated molecules, Å, at the energy minimum):

Vibrational wavenumbers, cm⁻¹: 64, 84, 101, 115, 145, 222, 246, 335, 411, 482, 550, 591, 627, 645, 657, 694, 726, 746, 781, 850, 964, 993, 1005, 1049, 1107, 1146, 1182, 1284, 1320, 1378, 1398, 1430, 1468, 1474, 1476, 1546, 1597, 1745, 1837, 3057, 3129, 3175, 3294, 3640, 3706
Zero-point energy: 325.8 kJ/mol
Entropy at 298.15 K (vibrations below 60 cm^-1 counted as 60): 415.9 J/(mol K)
Rotational constants (GHz): 2.777, 0.647, 0.526

17
CC(=O)c1nc(C(=O)O)c[nH]1 C6H6N2O3
C -0.13 -0.86 2.66
C 0.51 0.30 1.97
O 1.16 1.15 2.53
C 0.34 0.40 0.50
N -0.32 -0.42 -0.30
C -0.17 0.12 -1.55
C -0.78 -0.52 -2.73
O -0.68 -0.09 -3.85
O -1.46 -1.65 -2.45
C 0.58 1.27 -1.50
N 0.90 1.43 -0.19
H 0.08 -0.81 3.72
H 0.23 -1.79 2.24
H -1.21 -0.84 2.48
H -1.39 -1.79 -1.50
H 0.89 1.94 -2.28
H 1.44 2.16 0.24